**Calculated geometry (gas phase, Å, at the energy minimum)**

14
C3H4F3O3P
P -1.2557 -1.3744 0.4180
H -0.1175 -0.0794 2.1171
O 0.5659 -1.5908 -1.5776
F 0.9583 2.8921 -0.0568
C 0.0618 -0.2733 1.0599
H -2.2203 -0.3827 0.1606
H -1.1598 -1.6517 -3.0842
C -0.6000 -1.4822 -1.3092
F 2.2693 1.2933 0.5504
H 1.0130 -0.7916 0.9388
F 0.9429 2.1847 1.9790
O -1.5849 -1.5214 -2.2246
C 1.0495 1.8143 0.6969
O 0.0773 0.9631 0.3318
SMILES: O=C(O)[P@@H]COC(F)(F)F

13
C2H7O2PSi
H -1.5047 1.0510 0.3057
H -1.6663 -2.0516 2.1795
O -1.7136 -1.1199 1.9231
O 0.4433 -1.5491 1.4776
H 1.5451 0.0523 -2.7111
H -0.5784 1.1279 -2.3732
C 0.9741 0.9197 -0.1409
H 1.7469 0.2890 0.3032
Si 0.4129 0.2097 -1.7765
P -0.3551 1.0315 1.1265
C -0.4785 -0.7758 1.5069
H 1.4021 1.9142 -0.2714
H -0.2279 -1.0990 -1.5494
SMILES: O=C(O)[P@@H]C[SiH3]